Computed heats of reaction (isolated molecules, 298.15 K, ±0.7 kcal/mol)

reaction	type	reaction enthalpy (kcal/mol)	Gibbs energy of reaction (kcal/mol)
CC(=O)NCC=C=CC(F)(F)F + Br = CC(=O)NCC=C(Br)CC(F)(F)F	addition of hydrogen bromide to the C=C bond	-28.8	-17.4
CC(=O)NCC=C=CC(F)(F)F + C = C=C=CC(F)(F)F + CCNC(C)=O	exchange of groups with methane	5.4	2.6
CC(=O)NCC=C=CC(F)(F)F + [H][H] = CC(=O)NCCC=CC(F)(F)F	hydrogenation of the C=C bond	-41.9	-32.9
CC(=O)NCC=C=CC(F)(F)F + BrBr = CC(=O)NCC=C(Br)C(Br)C(F)(F)F	addition of bromine to the C=C bond	-33.8	-21.4
CC(=O)NCC=C=CC(F)(F)F + O = CC(=O)NCCC(O)=CC(F)(F)F	addition of water to the C=C bond	-30.2	-17.5
CC(=O)NCC=C=CC(F)(F)F + ClCl = O=C(CCl)NCC=C=CC(F)(F)F + Cl	chlorination of a saturated carbon	-26.5	-25.2
CC(=O)NCC=C=CC(F)(F)F + C=CC=C = CC(=O)NCC=C1CC=CCC1C(F)(F)F	Diels-Alder reaction with 1,3-butadiene	-54.1	-38.3
CC(=O)NCC=C=CC(F)(F)F + O = CC(=O)NCC(O)C=CC(F)(F)F	addition of water to the C=C bond	-25.1	-12.8
C=NOC(=O)C[SiH3] + [H][H] = CNOC(=O)C[SiH3]	hydrogenation of the C=N bond	-22.2	-13.8
C=NOC(=O)C[SiH3] + ClCl = C=NOC(=O)C([SiH3])Cl + Cl	chlorination of a saturated carbon	-22.3	-21.5
C=NOC(=O)C[SiH3] + C = C=NOC(C)=O + C[SiH3]	exchange of groups with methane	1.0	-0.1
C=NOC(=O)C[SiH3] + C = C=NOC=O + CC[SiH3]	exchange of groups with methane	9.7	7.8
C[Si](C)(C)c1cc(CCl)on1 + C = CCl + Cc1cc([Si](C)(C)C)no1	exchange of groups with methane	0.2	-1.3
C[Si](C)(C)c1cc(CCl)on1 + ClCl = C[Si](C)(CCl)c1cc(CCl)on1 + Cl	chlorination of a saturated carbon	-25.2	-24.5
C[Si](C)(C)c1cc(CCl)on1 + O = C[Si](C)(C)c1cc(CO)on1 + Cl	exchange of chlorine for hydroxyl	5.4	5.6
C[Si](C)(C)c1cc(CCl)on1 + O[N+](=O)[O-] = C[Si](C)(C)c1noc(CCl)c1[N+](=O)[O-] + O	nitration of the aromatic ring with nitric acid	-27.0	-24.8
C[Si](C)(C)c1cc(CCl)on1 + ClCl = C[Si](C)(C)c1noc(CCl)c1Cl + Cl	chlorination of the aromatic ring	-26.5	-25.7
C[Si](C)(C)c1cc(CCl)on1 + ClCl = C[Si](C)(C)c1cc(C(Cl)Cl)on1 + Cl	chlorination of a saturated carbon	-23.5	-22.7
COP(=O)(OC)OCC(C)O = C=CCOP(=O)(OC)OC + O	loss of water	16.7	4.7
COP(=O)(OC)OCC(C)O + ClCl = COP(=O)(OC)OCC(O)CCl + Cl	chlorination of a saturated carbon	-25.7	-25.1
COP(=O)(OC)OCC(C)O + O = CO + COP(=O)(O)OCC(C)O	hydrolysis of the phosphate	2.2	2.1
COP(=O)(OC)OCC(C)O + C = CCO + CCOP(=O)(OC)OC	exchange of groups with methane	9.5	6.0
COP(=O)(OC)OCC(C)O = CC=COP(=O)(OC)OC + O	loss of water	13.2	0.8
COP(=O)(OC)OCC(C)O = COP(=O)(OC)OCC(C)=O + [H][H]	loss of hydrogen from the alcohol	19.1	9.7
COP(=O)(OC)OCC(C)O + O = CC(O)CO + COP(=O)(O)OC	hydrolysis of the phosphate	4.7	2.4
COP(=O)(OC)OCC(C)O + ClCl = COP(=O)(OCCl)OCC(C)O + Cl	chlorination of a saturated carbon	-27.2	-26.5
CON1CCN(O)CC1 + ClCl = CON1CCN(O)CC1Cl + Cl	chlorination of a saturated carbon	-30.8	-30.1
CON1CCN(O)CC1 + ClCl = ON1CCN(OCCl)CC1 + Cl	chlorination of a saturated carbon	-32.5	-31.6
N#CC(N)(F)CCc1ccccc1 + ClCl = N#CC(N)(F)C(Cl)Cc1ccccc1 + Cl	chlorination of a saturated carbon	-28.0	-27.0
N#CC(N)(F)CCc1ccccc1 + ClCl = N#CC(N)(F)CC(Cl)c1ccccc1 + Cl	chlorination of a saturated carbon	-27.9	-26.9
N#CC(N)(F)CCc1ccccc1 + C = CCCc1ccccc1 + N#CC(N)F	exchange of groups with methane	8.8	5.9
N#CC(N)(F)CCc1ccccc1 + C = CC#N + NC(F)CCc1ccccc1	exchange of groups with methane	-3.0	-4.4
N#CC(N)(F)CCc1ccccc1 + O[N+](=O)[O-] = N#CC(N)(F)CCc1ccccc1[N+](=O)[O-] + O	nitration of the aromatic ring with nitric acid	-27.8	-25.4
N#CC(N)(F)CCc1ccccc1 + ClCl = N#CC(N)(F)CCc1ccccc1Cl + Cl	chlorination of the aromatic ring	-30.4	-29.4
N#CC(N)(F)CCc1ccccc1 + O = NC(=O)C(N)(F)CCc1ccccc1	addition of water to the C≡N bond	-22.3	-9.9
N#CC(N)(F)CCc1ccccc1 + O[N+](=O)[O-] = N#CC(N)(F)CCc1cccc([N+](=O)[O-])c1 + O	nitration of the aromatic ring with nitric acid	-30.1	-28.4